**Computed bond strengths (gas phase, 298.15 K, machine-learned potential, ±0.4 kcal/mol)**

**CNS(=O)(=O)CCO**

bond	radicals formed	bond dissociation enthalpy (kcal/mol)
O-H	CNS(=O)(=O)CC[O] + [H]	108.0
C-H	CNS(=O)(=O)[CH]CO + [H]	102.0
N-H	C[N]S(=O)(=O)CCO + [H]	99.8
C-H	[CH2]NS(=O)(=O)CCO + [H]	96.1
C-O	[CH2]CS(=O)(=O)NC + [OH]	95.6
C-H	CNS(=O)(=O)C[CH]O + [H]	94.0
C-C	[CH2]S(=O)(=O)NC + [CH2]O	91.2
C-N	[CH3] + [NH]S(=O)(=O)CCO	87.7
C-S	CN[S](=O)=O + [CH2]CO	76.2
N-S	C[NH] + O=[S](=O)CCO	75.0

**[N-]=[N+]=NC=CCS**

bond	radicals formed	bond dissociation enthalpy (kcal/mol)
C-H	[N-]=[N+]=NC=[C]CS + [H]	111.2
C-H	[N-]=[N+]=N[C]=CCS + [H]	108.7
C-C	[CH]=CN=[N+]=[N-] + [CH2]S	96.8
S-H	[N-]=[N+]=NC=CC[S] + [H]	87.7
C-N	[N]=[N+]=[N-] + [CH]=CCS	86.6
C-H	[N-]=[N+]=NC=C[CH]S + [H]	80.1
C-S	[CH2]C=CN=[N+]=[N-] + [SH]	57.3

**NCCSCN**

bond	radicals formed	bond dissociation enthalpy (kcal/mol)
N-H	[NH]CSCCN + [H]	100.0
N-H	[NH]CCSCN + [H]	100.0
C-H	NC[CH]SCN + [H]	92.8
C-H	N[CH]CSCN + [H]	90.2
C-H	N[CH]SCCN + [H]	88.7
C-N	[NH2] + [CH2]CSCN	84.8
C-N	[CH2]SCCN + [NH2]	79.1
C-C	[CH2]N + [CH2]SCN	74.6
C-S	[CH2]CN + NC[S]	74.1
C-S	NCC[S] + [CH2]N	67.1